Relaxed molecules, calculated positions (Å). Atoms in the order of the SMILES, hydrogens last

C#CC1COOC1:

C1: at (0.052, -1.676, -2.015)
C2: at (0.130, -1.099, -0.961)
C3: at (0.225, -0.381, 0.304)
C4: at (1.007, 0.942, 0.179)
O5: at (0.306, 1.848, 1.013)
O6: at (-1.073, 1.553, 0.654)
C7: at (-1.125, 0.146, 0.838)
H8: at (-0.018, -2.188, -2.942)
H9: at (0.687, -1.025, 1.050)
H10: at (2.021, 0.885, 0.567)
H11: at (1.005, 1.294, -0.853)
H12: at (-1.239, -0.089, 1.897)
H13: at (-1.978, -0.209, 0.268)

CC#C[C@H](O)/C=C\c1ccc(C)cc1:

C1: at (-2.065, -0.412, -4.271)
C2: at (-1.988, -0.812, -2.870)
C3: at (-1.935, -1.130, -1.707)
C4: at (-1.868, -1.521, -0.292)
O5: at (-2.676, -2.665, -0.032)
C6: at (-2.384, -0.434, 0.607)
C7: at (-1.650, 0.447, 1.296)
C8: at (-0.187, 0.592, 1.293)
C9: at (0.460, 0.955, 2.480)
C10: at (1.838, 1.091, 2.531)
C11: at (2.623, 0.886, 1.393)
C12: at (4.117, 1.023, 1.459)
C13: at (1.977, 0.555, 0.206)
C14: at (0.594, 0.414, 0.149)
H15: at (-2.002, 0.670, -4.362)
H16: at (-3.007, -0.734, -4.709)
H17: at (-1.253, -0.852, -4.847)
H18: at (-0.826, -1.736, -0.038)
H19: at (-2.508, -3.305, -0.728)
H20: at (-3.462, -0.422, 0.704)
H21: at (-2.182, 1.122, 1.956)
H22: at (-0.130, 1.123, 3.372)
H23: at (2.314, 1.365, 3.464)
H24: at (4.404, 1.945, 1.962)
H25: at (4.555, 1.026, 0.463)
H26: at (4.558, 0.196, 2.017)
H27: at (2.561, 0.418, -0.696)
H28: at (0.120, 0.197, -0.799)

C=C(C)CSSC[C@H]1CO1:

C1: at (-0.318, -2.484, 0.550)
C2: at (-1.171, -1.480, 0.328)
C3: at (-1.661, -0.575, 1.417)
C4: at (-1.670, -1.198, -1.052)
S5: at (-0.975, 0.330, -1.780)
S6: at (0.967, -0.182, -2.084)
C7: at (1.808, 0.384, -0.578)
C8: at (1.901, 1.878, -0.512)
C9: at (0.950, 2.658, 0.273)
O10: at (2.276, 2.414, 0.758)
H11: at (0.060, -2.688, 1.541)
H12: at (0.015, -3.122, -0.257)
H13: at (-1.476, 0.470, 1.162)
H14: at (-1.174, -0.794, 2.364)
H15: at (-2.739, -0.683, 1.548)
H16: at (-1.456, -2.018, -1.733)
H17: at (-2.748, -1.011, -1.055)
H18: at (1.311, -0.020, 0.301)
H19: at (2.806, -0.055, -0.645)
H20: at (2.382, 2.355, -1.358)
H21: at (0.167, 2.140, 0.810)
H22: at (0.746, 3.685, 0.000)

OCC[C@H]1CCC=C1O:

O1: at (-0.915, -2.547, -0.732)
C2: at (0.470, -2.370, -0.420)
C3: at (0.842, -0.920, -0.629)
C4: at (0.203, 0.077, 0.347)
C5: at (1.040, 1.360, 0.479)
C6: at (0.043, 2.499, 0.748)
C7: at (-1.234, 1.957, 0.170)
C8: at (-1.148, 0.639, -0.038)
O9: at (-2.164, -0.140, -0.469)
H10: at (-1.194, -3.422, -0.460)
H11: at (0.656, -2.653, 0.620)
H12: at (1.072, -3.008, -1.068)
H13: at (0.618, -0.629, -1.658)
H14: at (1.927, -0.857, -0.514)
H15: at (0.110, -0.416, 1.325)
H16: at (1.531, 1.543, -0.480)
H17: at (1.816, 1.273, 1.238)
H18: at (-0.060, 2.690, 1.821)
H19: at (0.363, 3.435, 0.290)
H20: at (-2.131, 2.537, 0.013)
H21: at (-1.842, -1.047, -0.582)

C=CO[C@H](C)/C=C\C(N)=O:

C1: at (1.782, -1.902, -0.733)
C2: at (0.959, -1.842, -1.782)
O3: at (-0.222, -1.189, -1.885)
C4: at (-0.658, -0.472, -0.727)
C5: at (-2.114, -0.123, -0.964)
C6: at (0.177, 0.768, -0.578)
C7: at (0.402, 1.477, 0.534)
C8: at (-0.117, 1.102, 1.870)
N9: at (0.375, 1.853, 2.895)
O10: at (-0.927, 0.209, 2.058)
H11: at (2.683, -2.487, -0.828)
H12: at (1.593, -1.404, 0.204)
H13: at (1.184, -2.352, -2.708)
H14: at (-0.572, -1.109, 0.152)
H15: at (-2.505, 0.398, -0.093)
H16: at (-2.687, -1.034, -1.123)
H17: at (-2.213, 0.513, -1.843)
H18: at (0.612, 1.120, -1.507)
H19: at (1.013, 2.368, 0.468)
H20: at (1.122, 2.504, 2.758)
H21: at (0.114, 1.597, 3.830)

CN(C)/C=C(\C1CC1)P(C)C:

C1: at (-0.618, 3.203, -1.358)
N2: at (-0.562, 1.758, -1.228)
C3: at (-0.119, 1.132, -2.465)
C4: at (0.039, 1.325, -0.049)
C5: at (0.195, 0.060, 0.407)
C6: at (-0.378, -1.157, -0.231)
C7: at (-1.733, -1.123, -0.888)
C8: at (-1.566, -1.830, 0.421)
P9: at (1.254, -0.049, 1.885)
C10: at (2.598, -1.135, 1.246)
C11: at (0.409, -1.298, 2.937)
H12: at (0.370, 3.640, -1.550)
H13: at (-1.274, 3.462, -2.188)
H14: at (-1.026, 3.642, -0.451)
H15: at (0.863, 1.516, -2.770)
H16: at (-0.050, 0.057, -2.342)
H17: at (-0.835, 1.348, -3.255)
H18: at (0.405, 2.127, 0.587)
H19: at (0.337, -1.844, -0.671)
H20: at (-1.879, -1.722, -1.774)
H21: at (-2.247, -0.173, -0.883)
H22: at (-1.975, -1.351, 1.298)
H23: at (-1.596, -2.910, 0.431)
H24: at (3.272, -1.385, 2.066)
H25: at (3.169, -0.599, 0.489)
H26: at (2.214, -2.061, 0.817)
H27: at (1.054, -1.511, 3.791)
H28: at (-0.527, -0.891, 3.318)
H29: at (0.205, -2.229, 2.409)